Relaxed molecules: calculated positions (Å); atoms in the order of the SMILES, hydrogens last

atom	x (Å)	y (Å)	z (Å)
C1	-1.354	1.845	0.930
O2	-1.362	0.713	0.052
C3	-0.181	0.123	-0.074
O4	0.841	0.469	0.471
O5	-0.304	-0.917	-0.895
C6	0.945	-1.599	-1.124
O7	1.414	-2.233	0.005
H8	-1.033	1.549	1.924
H9	-2.377	2.200	0.946
H10	-0.687	2.612	0.547
H11	0.704	-2.353	-1.862
H12	1.651	-0.867	-1.511
H13	1.742	-1.544	0.593

Bonds of each atom but hydrogen, with their lengths:
C1: O2 1.433, H8 1.086, H9 1.083, H10 1.086
O2: C1 1.433, C3 1.326
C3: O2 1.326, O4 1.209, O5 1.331
O4: C3 1.209
O5: C3 1.331, C6 1.441
C6: O5 1.441, O7 1.377, H11 1.082, H12 1.088
O7: C6 1.377, H13 0.963

Double bond: C3=O4

SMILES: COC(=O)OCO

---

atom	x (Å)	y (Å)	z (Å)
C1	-2.964	2.328	-2.849
C2	-2.416	1.158	-2.173
C3	-1.950	0.198	-1.604
C4	-1.444	-0.960	-0.943
C5	-0.241	-1.034	-0.416
C6	0.964	-1.148	0.067
O7	1.222	-0.793	1.384
C8	2.493	-1.003	1.824
C9	2.627	-0.553	3.245
O10	3.362	-1.477	1.146
H11	-2.245	2.733	-3.559
H12	-3.871	2.070	-3.390
H13	-3.206	3.107	-2.128
H14	-2.101	-1.819	-0.874
H15	1.815	-1.505	-0.493
H16	1.840	-0.996	3.850
H17	3.602	-0.836	3.620
H18	2.510	0.529	3.290

Bonds of each atom but hydrogen, with their lengths:
C1: C2 1.458, H11 1.089, H12 1.087, H13 1.089
C2: C1 1.458, C3 1.209
C3: C2 1.209, C4 1.426
C4: C3 1.426, C5 1.315, H14 1.084
C5: C4 1.315, C6 1.303
C6: C5 1.303, O7 1.388, H15 1.079
O7: C6 1.388, C8 1.361
C8: O7 1.361, C9 1.497, O10 1.200
C9: C8 1.497, H16 1.087, H17 1.082, H18 1.089
O10: C8 1.200

Double bonds: C4=C5, C5=C6, C8=O10
Triple bond: C2#C3

SMILES: CC#CC=C=COC(C)=O

---

atom	x (Å)	y (Å)	z (Å)
C1	1.008	3.111	-0.175
C2	0.628	1.657	-0.181
C3	1.253	0.753	0.676
C4	0.888	-0.587	0.691
C5	-0.113	-1.050	-0.159
C6	-0.525	-2.491	-0.129
N7	-1.627	-2.673	0.877
O8	-1.298	-2.925	2.025
O9	-2.772	-2.522	0.483
C10	-0.744	-0.155	-1.018
C11	-0.374	1.183	-1.028
H12	2.055	3.241	0.091
H13	0.840	3.564	-1.150
H14	0.410	3.660	0.553
H15	2.037	1.100	1.337
H16	1.380	-1.276	1.365
H17	-0.937	-2.816	-1.078
H18	0.281	-3.139	0.198
H19	-1.526	-0.506	-1.678
H20	-0.866	1.869	-1.705

Bonds of each atom but hydrogen, with their lengths:
C1: C2 1.503, H12 1.088, H13 1.088, H14 1.090
C2: C1 1.503, C3 1.394, C11 1.395
C3: C2 1.394, C4 1.389, H15 1.083
C4: C3 1.389, C5 1.392, H16 1.082
C5: C4 1.392, C6 1.499, C10 1.392
C6: C5 1.499, N7 1.503, H17 1.084, H18 1.085
N7: C6 1.503, O8 1.221, O9 1.220
O8: N7 1.221
O9: N7 1.220
C10: C5 1.392, C11 1.388, H19 1.082
C11: C2 1.395, C10 1.388, H20 1.082

Double bond: N7=O8
Aromatic bonds: C2:C3, C2:C11, C3:C4, C4:C5, C5:C10, C10:C11

SMILES: Cc1ccc(C[N+](=O)[O-])cc1